# Bond dissociation enthalpies (calculated, isolated molecules, 298.15 K, ±2 kJ/mol)

## CSc1cccc(C(C)C)c1

bond: radicals formed; bond dissociation enthalpy (kJ/mol)
- C-S: [CH3] + CC(C)c1cccc([S])c1; 280
- C-S: C[S] + CC(C)c1c[c]ccc1; 361
- C-C: CSc1c[c]ccc1 + C[CH]C; 421
- C-C: C[CH]c1cccc(SC)c1 + [CH3]; 320
- C-H: [CH2]Sc1cccc(C(C)C)c1 + [H]; 393
- C-H: CSc1[c]ccc(C(C)C)c1 + [H]; 470
- C-H: CSc1c[c]cc(C(C)C)c1 + [H]; 469
- C-H: CSc1cc[c]c(C(C)C)c1 + [H]; 471
- C-H: CSc1cccc([C](C)C)c1 + [H]; 367
- C-H: [CH2]C(C)c1cccc(SC)c1 + [H]; 424
- C-H: CSc1[c]c(C(C)C)ccc1 + [H]; 466

## CN(C)CC=CCC(N)=O

- C-N: [CH3] + C[N]CC=CCC(N)=O; 334
- C-N: C[N]C + [CH2]C=CCC(N)=O; 281
- C-C: [CH2]N(C)C + [CH]=CCC(N)=O; 402
- C-C: [CH]=CCN(C)C + [CH2]C(N)=O; 420
- C-C: [CH2]C=CCN(C)C + N[C]=O; 314
- C-N: CN(C)CC=CC[C]=O + [NH2]; 423
- C-H: [CH2]N(C)CC=CCC(N)=O + [H]; 396
- C-H: CN(C)[CH]C=CCC(N)=O + [H]; 349
- C-H: CN(C)C[C]=CCC(N)=O + [H]; 456
- C-H: CN(C)CC=[C]CC(N)=O + [H]; 455
- C-H: CN(C)CC=C[CH]C(N)=O + [H]; 352
- N-H: CN(C)CC=CCC([NH])=O + [H]; 479

## NC(=O)c1ccc(C(=O)O)cc1

- C-N: [NH2] + O=[C]c1ccc(C(=O)O)cc1; 413
- C-C: N[C]=O + O=C(O)c1cc[c]cc1; 419
- C-C: NC(=O)c1cc[c]cc1 + O=[C]O; 446
- C-O: NC(=O)c1ccc([C]=O)cc1 + [OH]; 460
- N-H: [NH]C(=O)c1ccc(C(=O)O)cc1 + [H]; 464
- C-H: NC(=O)c1[c]cc(C(=O)O)cc1 + [H]; 465
- C-H: NC(=O)c1c[c]c(C(=O)O)cc1 + [H]; 477
- O-H: NC(=O)c1ccc(C([O])=O)cc1 + [H]; 460

## CC(C)(C1NCCC1C(N)=O)C(F)(F)F

- C-C: [CH3] + C[C](C1NCCC1C(N)=O)C(F)(F)F; 367
- C-C: C[C](C)C(F)(F)F + NC(=O)C1[CH]NCC1; 332
- C-C: CC(C)(C1[CH]CCN1)C(F)(F)F + N[C]=O; 365
- C-N: CC(C)(C1NCCC1[C]=O)C(F)(F)F + [NH2]; 417
- C-C: C[C](C)C1NCCC1C(N)=O + F[C](F)F; 404
- C-F: CC(C)([C](F)F)C1NCCC1C(N)=O + [F]; 530
- C-H: [CH2]C(C)(C1NCCC1C(N)=O)C(F)(F)F + [H]; 432
- C-H: CC(C)([C]1NCCC1C(N)=O)C(F)(F)F + [H]; 375
- N-H: CC(C)(C1[N]CCC1C(N)=O)C(F)(F)F + [H]; 389
- C-H: CC(C)(C1N[CH]CC1C(N)=O)C(F)(F)F + [H]; 387
- C-H: CC(C)(C1NC[CH]C1C(N)=O)C(F)(F)F + [H]; 414
- C-H: CC(C)(C1NCC[C]1C(N)=O)C(F)(F)F + [H]; 393
- N-H: CC(C)(C1NCCC1C([NH])=O)C(F)(F)F + [H]; 472

## CCCC#CCCO

- C-C: [CH3] + [CH2]CC#CCCO; 379
- C-C: [CH2]C + [CH2]C#CCCO; 327
- C-C: [CH2]CC + [C]#CCCO; 521
- C-C: [C]#CCCC + [CH2]CO; 526
- C-C: [CH2]C#CCCC + [CH2]O; 320
- C-O: [CH2]CC#CCCC + [OH]; 403
- C-H: [CH2]CCC#CCCO + [H]; 424
- C-H: C[CH]CC#CCCO + [H]; 418
- C-H: CC[CH]C#CCCO + [H]; 372
- C-H: CCCC#C[CH]CO + [H]; 378
- C-H: CCCC#CC[CH]O + [H]; 400
- O-H: CCCC#CCC[O] + [H]; 443

## C=CCC(=O)C=CCOC(C)=O

- C-C: [CH]=C + [CH2]C(=O)C=CCOC(C)=O; 396
- C-C: [CH2]C=C + CC(=O)OCC=C[C]=O; 287
- C-C: C=CC[C]=O + [CH]=CCOC(C)=O; 403
- C-C: [CH]=CC(=O)CC=C + [CH2]OC(C)=O; 418
- C-O: [CH2]C=CC(=O)CC=C + CC([O])=O; 295
- C-O: C=CCC(=O)C=CC[O] + C[C]=O; 418
- C-C: C=CCC(=O)C=CCO[C]=O + [CH3]; 397
- C-H: [CH]=CCC(=O)C=CCOC(C)=O + [H]; 465
- C-H: C=[C]CC(=O)C=CCOC(C)=O + [H]; 452
- C-H: C=C[CH]C(=O)C=CCOC(C)=O + [H]; 339
- C-H: C=CCC(=O)[C]=CCOC(C)=O + [H]; 460
- C-H: C=CCC(=O)C=[C]COC(C)=O + [H]; 460
- C-H: C=CCC(=O)C=C[CH]OC(C)=O + [H]; 334
- C-H: [CH2]C(=O)OCC=CC(=O)CC=C + [H]; 412

## CCCC(N)Cc1ccccc1

- C-C: [CH3] + [CH2]CC(N)Cc1ccccc1; 371
- C-C: [CH2]C + [CH2]C(N)Cc1ccccc1; 374
- C-C: [CH2]CC + N[CH]Cc1ccccc1; 347
- C-N: CCC[CH]Cc1ccccc1 + [NH2]; 365
- C-C: CCC[CH]N + [CH2]c1ccccc1; 302
- C-C: [CH2]C(N)CCC + [c]1ccccc1; 437
- C-H: [CH2]CCC(N)Cc1ccccc1 + [H]; 425
- C-H: C[CH]CC(N)Cc1ccccc1 + [H]; 410
- C-H: CC[CH]C(N)Cc1ccccc1 + [H]; 415
- C-H: CCC[C](N)Cc1ccccc1 + [H]; 383
- N-H: CCCC([NH])Cc1ccccc1 + [H]; 421
- C-H: CCCC(N)[CH]c1ccccc1 + [H]; 377
- C-H: CCCC(N)Cc1[c]cccc1 + [H]; 472
- C-H: CCCC(N)Cc1c[c]ccc1 + [H]; 471
- C-H: CCCC(N)Cc1cc[c]cc1 + [H]; 472

## CN(C)c1ccncc1C(C)(C)C

- C-N: [CH3] + C[N]c1ccncc1C(C)(C)C; 287
- C-N: C[N]C + CC(C)(C)c1[c]ccnc1; 369
- C-C: CN(C)c1[c]cncc1 + C[C](C)C; 378
- C-C: C[C](C)c1cnccc1N(C)C + [CH3]; 308
- C-H: [CH2]N(C)c1ccncc1C(C)(C)C + [H]; 387
- C-H: CN(C)c1[c]cncc1C(C)(C)C + [H]; 470
- C-H: CN(C)c1c[c]ncc1C(C)(C)C + [H]; 449
- C-H: CN(C)c1ccn[c]c1C(C)(C)C + [H]; 439
- C-H: [CH2]C(C)(C)c1cnccc1N(C)C + [H]; 425